**Computed conformers of O[C@H]1C=CCC[C@H]1C(F)(F)F (isolated molecules, atoms numbered as in the SMILES, hydrogens last, from a machine-learned potential, ±0.1 kcal/mol)**

conformer	shape	energy above the lowest (kcal/mol)
1	H12-O1-C2-C3 166°; C6-C7-C8-F9 -69°	0.00
2	H12-O1-C2-C3 -53°; C6-C7-C8-F9 82°	2.22
3	H12-O1-C2-C3 -177°; C6-C7-C8-F9 -162°	3.22